Deprotonation enthalpies of C=CCC=Cc1cccc(C(N)=O)c1, calculated (gas phase, 298.15 K, machine-learned potential, ±2 kJ/mol):

ion formed: atom | deprotonation enthalpy (kJ/mol)
C=CCC=Cc1cccc(C([NH-])=O)c1: N | 1475